## Isomers, computed (gas phase, 298.15 K, from a machine-learned potential, ±0.2 kcal/mol)

### C8H13N2O3P

| isomer | enthalpy above the lowest of these (kcal/mol) |
| --- | --- |
| C[P@@](C[N+](=O)[O-])[C@@H](CO)n1cccc1 | 0.4 |
| C[P@@](C[N+](=O)[O-])[C@H](CO)n1cccc1 | 0.0 |

### C11H17ClN4O2S

| isomer | enthalpy above the lowest of these (kcal/mol) |
| --- | --- |
| N#C[C@@H](N[C@@H]1SCCC[C@H]1Cl)[C@H]1C[C@@](N)([N+](=O)[O-])C1 | 0.0 |
| N#C[C@@H](N[C@H]1SCCC[C@@H]1Cl)[C@H]1C[C@@](N)([N+](=O)[O-])C1 | 1.4 |
| N#C[C@@H](N[C@H]1SCCC[C@@H]1Cl)[C@H]1C[C@](N)([N+](=O)[O-])C1 | 2.7 |
| N#C[C@@H](N[C@@H]1SCCC[C@@H]1Cl)[C@H]1C[C@](N)([N+](=O)[O-])C1 | 0.2 |

### C8H8N2O2S

| isomer | enthalpy above the lowest of these (kcal/mol) |
| --- | --- |
| NC(=O)CC(=O)/N=C\c1cccs1 | 3.0 |
| NC(=O)CC(=O)/N=C/c1cccs1 | 0.0 |

### C6H11NO3

| isomer | enthalpy above the lowest of these (kcal/mol) |
| --- | --- |
| C/N=C(\CCC(=O)O)OC | 0.0 |
| C/N=C(/CCC(=O)O)OC | 2.0 |